Computed bond dissociation enthalpy by substituent (gas phase, 298.15 K, from a machine-learned potential, ±0.02 eV)

substituent: molecule, product, bond dissociation enthalpy (eV)
cyano: N#CCOC(=O)NCC(F)(F)F, [CH2]C#N + [O]C(=O)NCC(F)(F)F, 3.374
methylthio: CSCOC(=O)NCC(F)(F)F, [CH2]SC + [O]C(=O)NCC(F)(F)F, 3.586
bromo: O=C(NCC(F)(F)F)OCBr, [O]C(=O)NCC(F)(F)F + [CH2]Br, 3.743
chloro: O=C(NCC(F)(F)F)OCCl, [O]C(=O)NCC(F)(F)F + [CH2]Cl, 3.803
amino: NCOC(=O)NCC(F)(F)F, [CH2]N + [O]C(=O)NCC(F)(F)F, 3.853
H: COC(=O)NCC(F)(F)F, [CH3] + [O]C(=O)NCC(F)(F)F, 3.863
nitro: O=C(NCC(F)(F)F)OC[N+](=O)[O-], [O]C(=O)NCC(F)(F)F + [CH2][N+](=O)[O-], 3.871
methyl: CCOC(=O)NCC(F)(F)F, [CH2]C + [O]C(=O)NCC(F)(F)F, 3.954
aminomethyl: NCCOC(=O)NCC(F)(F)F, [CH2]CN + [O]C(=O)NCC(F)(F)F, 3.984
methoxy: COCOC(=O)NCC(F)(F)F, [CH2]OC + [O]C(=O)NCC(F)(F)F, 3.989
acetoxy: CC(=O)OCOC(=O)NCC(F)(F)F, [CH2]OC(C)=O + [O]C(=O)NCC(F)(F)F, 3.990
hydroxymethyl: O=C(NCC(F)(F)F)OCCO, [O]C(=O)NCC(F)(F)F + [CH2]CO, 4.002

amino: Nc1cc2cccc(C3CC3)c2[nH]1, Nc1cc2c[c]cc(C3CC3)c2[nH]1 + [H], 4.888
methoxy: COc1cc2cccc(C3CC3)c2[nH]1, COc1cc2c[c]cc(C3CC3)c2[nH]1 + [H], 4.889
methyl: Cc1cc2cccc(C3CC3)c2[nH]1, Cc1cc2c[c]cc(C3CC3)c2[nH]1 + [H], 4.892
ethyl: CCc1cc2cccc(C3CC3)c2[nH]1, CCc1cc2c[c]cc(C3CC3)c2[nH]1 + [H], 4.893
phenyl: c1ccc(-c2cc3cccc(C4CC4)c3[nH]2)cc1, [c]1cc(C2CC2)c2[nH]c(-c3ccccc3)cc2c1 + [H], 4.893
H: c1cc(C2CC2)c2[nH]ccc2c1, [c]1cc(C2CC2)c2[nH]ccc2c1 + [H], 4.894
hydroxymethyl: OCc1cc2cccc(C3CC3)c2[nH]1, OCc1cc2c[c]cc(C3CC3)c2[nH]1 + [H], 4.895
methylthio: CSc1cc2cccc(C3CC3)c2[nH]1, CSc1cc2c[c]cc(C3CC3)c2[nH]1 + [H], 4.896
vinyl: C=Cc1cc2cccc(C3CC3)c2[nH]1, C=Cc1cc2c[c]cc(C3CC3)c2[nH]1 + [H], 4.897
acetyl: CC(=O)c1cc2cccc(C3CC3)c2[nH]1, CC(=O)c1cc2c[c]cc(C3CC3)c2[nH]1 + [H], 4.900
trifluoromethyl: FC(F)(F)c1cc2cccc(C3CC3)c2[nH]1, FC(F)(F)c1cc2c[c]cc(C3CC3)c2[nH]1 + [H], 4.903
methylsulfonyl: CS(=O)(=O)c1cc2cccc(C3CC3)c2[nH]1, CS(=O)(=O)c1cc2c[c]cc(C3CC3)c2[nH]1 + [H], 4.905